Computed vibrations of CC(C)C[Si](C)(C)[C@H]1[C@H](C=O)CO[C@H]1Cl, C11H21ClO2Si (isolated molecules, harmonic)

Harmonic vibrations (cm^-1): 24, 43, 49, 69, 72, 88, 115, 122, 153, 156, 174, 186, 203, 209, 226, 241, 259, 274, 293, 316, 356, 376, 399, 414, 430, 472, 567, 637, 682, 691, 707, 742, 760, 782, 795, 812, 843, 864, 875, 913, 930, 960, 972, 979, 981, 1003, 1049, 1060, 1090, 1113, 1123, 1140, 1195, 1197, 1238, 1240, 1250, 1255, 1285, 1290, 1297, 1318, 1337, 1341, 1366, 1370, 1394, 1404, 1416, 1420, 1444, 1461, 1465, 1469, 1476, 1493, 1499, 1510, 1515, 1518, 1781, 2894, 2970, 3014, 3020, 3024, 3026, 3026, 3028, 3062, 3063, 3096, 3102, 3102, 3105, 3106, 3108, 3109, 3114, 3118, 3120, 3157
Zero-point energy: 8.269 eV
Entropy at 298.15 K (vibrations below 60 cm^-1 counted as 60): 593.1 J/(mol K)
Rotational constants (GHz): 0.593, 0.341, 0.288